Reaction energies, calculated (isolated molecules, 298.15 K, from a machine-learned potential, ±0.03 eV):

| reaction | type | ΔH (eV) |
| --- | --- | --- |
| Sc1nc(Cc2ccccc2)cs1 + O[N+](=O)[O-] (nitric acid) -> O=[N+]([O-])c1cccc(Cc2csc(S)n2)c1 + O (water) | nitration of the aromatic ring with nitric acid | -1.309 |
| Sc1nc(Cc2ccccc2)cs1 + ClCl (chlorine) -> Sc1nc(C(Cl)c2ccccc2)cs1 + Cl (hydrogen chloride) | chlorination of a saturated carbon | -1.181 |
| Sc1nc(Cc2ccccc2)cs1 + O[N+](=O)[O-] (nitric acid) -> O=[N+]([O-])c1ccc(Cc2csc(S)n2)cc1 + O (water) | nitration of the aromatic ring with nitric acid | -1.322 |
| Sc1nc(Cc2ccccc2)cs1 + ClCl (chlorine) -> Sc1nc(Cc2ccccc2)c(Cl)s1 + Cl (hydrogen chloride) | chlorination of the aromatic ring | -1.049 |
| Sc1nc(Cl)cs1 + ClCl (chlorine) -> Sc1nc(Cl)c(Cl)s1 + Cl (hydrogen chloride) | chlorination of the aromatic ring | -1.021 |
| Sc1nc(Cl)cs1 + O[N+](=O)[O-] (nitric acid) -> O=[N+]([O-])c1sc(S)nc1Cl + O (water) | nitration of the aromatic ring with nitric acid | -0.908 |
| c1ccc(-c2cscn2)cc1 + O[N+](=O)[O-] (nitric acid) -> O=[N+]([O-])c1cccc(-c2cscn2)c1 + O (water) | nitration of the aromatic ring with nitric acid | -1.337 |
| c1ccc(-c2cscn2)cc1 + ClCl (chlorine) -> Clc1nc(-c2ccccc2)cs1 + Cl (hydrogen chloride) | chlorination of the aromatic ring | -1.163 |
| c1ccc(-c2cscn2)cc1 + O[N+](=O)[O-] (nitric acid) -> O=[N+]([O-])c1ccc(-c2cscn2)cc1 + O (water) | nitration of the aromatic ring with nitric acid | -1.334 |
| c1ccc(-c2cscn2)cc1 + ClCl (chlorine) -> Clc1scnc1-c1ccccc1 + Cl (hydrogen chloride) | chlorination of the aromatic ring | -1.004 |
| c1ccc(-c2nc(C3CC3)cs2)cc1 + [H][H] (hydrogen) -> CC(C)c1csc(-c2ccccc2)n1 | opening of the three-membered ring with hydrogen | -1.581 |
| c1ccc(-c2nc(C3CC3)cs2)cc1 + ClCl (chlorine) -> ClC1CC1c1csc(-c2ccccc2)n1 + Cl (hydrogen chloride) | chlorination of a saturated carbon | -1.229 |
| c1ccc(-c2nc(C3CC3)cs2)cc1 + O[N+](=O)[O-] (nitric acid) -> O=[N+]([O-])c1ccc(-c2nc(C3CC3)cs2)cc1 + O (water) | nitration of the aromatic ring with nitric acid | -1.234 |
| c1ccc(-c2nc(C3CC3)cs2)cc1 + O[N+](=O)[O-] (nitric acid) -> O=[N+]([O-])c1cccc(-c2nc(C3CC3)cs2)c1 + O (water) | nitration of the aromatic ring with nitric acid | -1.309 |
| c1ccc(-c2nccs2)cc1 + ClCl (chlorine) -> Clc1ccc(-c2nccs2)cc1 + Cl (hydrogen chloride) | chlorination of the aromatic ring | -1.272 |
| c1ccc(-c2nccs2)cc1 + O[N+](=O)[O-] (nitric acid) -> O=[N+]([O-])c1cccc(-c2nccs2)c1 + O (water) | nitration of the aromatic ring with nitric acid | -1.306 |
| c1ccc(-c2nccs2)cc1 + ClCl (chlorine) -> Clc1ccccc1-c1nccs1 + Cl (hydrogen chloride) | chlorination of the aromatic ring | -1.162 |
| c1ccc(-c2nccs2)cc1 + O[N+](=O)[O-] (nitric acid) -> O=[N+]([O-])c1ccccc1-c1nccs1 + O (water) | nitration of the aromatic ring with nitric acid | -1.027 |
| c1ccc(Cc2cscn2)cc1 + C (methane) -> Cc1ccccc1 (toluene) + Cc1cscn1 | exchange of groups with methane | 0.086 |
| c1ccc(Cc2cscn2)cc1 + O[N+](=O)[O-] (nitric acid) -> O=[N+]([O-])c1cccc(Cc2cscn2)c1 + O (water) | nitration of the aromatic ring with nitric acid | -1.356 |
| c1ccc(Cc2cscn2)cc1 + ClCl (chlorine) -> Clc1cccc(Cc2cscn2)c1 + Cl (hydrogen chloride) | chlorination of the aromatic ring | -1.291 |
| c1ccc(Cc2cscn2)cc1 + ClCl (chlorine) -> Clc1ccccc1Cc1cscn1 + Cl (hydrogen chloride) | chlorination of the aromatic ring | -1.318 |